Tautomeric equilibria, calculated (isolated molecules, 298.15 K, ±3 kJ/mol)

| tautomer A | tautomer B | ΔH (A to B) (kJ/mol) | ΔG (A to B) (kJ/mol) |
| --- | --- | --- | --- |
| CC(=O)C(=O)CC(=O)c1ccc(C)cc1 | CC(=O)C(O)=CC(=O)c1ccc(C)cc1 | -15 | -11 |
| CC(=O)C(=O)CC(=O)c1ccc(C)cc1 | C=C1C=CC(C(=O)CC(=O)C(C)=O)C=C1 | 128 | 130 |
| CC(=O)C(=O)CC(=O)c1ccc(C)cc1 | CC(=O)C(=O)C=C(O)c1ccc(C)cc1 | -13 | -9 |
| CC(=O)C(=O)CC(=O)c1ccc(C)cc1 | C=C(O)C(=O)CC(=O)c1ccc(C)cc1 | 22 | 28 |